Geometry, computed (gas phase, Å, at the energy minimum)

22
C6H11N3O2
H 0.99 1.10 -2.43
C 0.84 1.06 0.47
H 0.13 -0.43 -2.43
H -0.74 1.72 -0.86
H -4.07 -0.70 1.00
N 1.83 0.04 0.17
N -1.16 -0.20 -0.23
N 2.99 -0.07 0.97
H -2.91 -1.93 0.44
H 1.28 2.06 0.39
C -0.20 0.81 -0.63
C -3.04 -1.04 1.06
C 0.64 0.28 -1.80
H 3.75 -0.25 0.32
O 2.75 -0.98 -1.66
H 0.42 0.93 1.46
C 1.86 -0.33 -1.14
O -2.25 1.21 1.15
H -2.84 -1.31 2.10
H 2.90 -0.92 1.52
H -1.05 -1.14 -0.55
C -2.13 0.09 0.68
SMILES: CC(=O)N[C@@H]1CC(=O)N(N)C1